Tautomeric equilibria (computed, isolated molecules, 298.15 K, ±2 kJ/mol)

tautomer A,tautomer B,ΔH (A to B) (kJ/mol),ΔG (A to B) (kJ/mol)
COCC(=O)Nc1cccc(OC)c1,COCC(O)=Nc1cccc(OC)c1,65,65
COCC(=O)Nc1cccc(OC)c1,COC=C(O)Nc1cccc(OC)c1,109,108
N#CCC=CC(=O)CC(=O)O,N#CC=CCC(=O)C=C(O)O,13,19
N#CCC=CC(=O)CC(=O)O,N#CCC=CC(O)=CC(=O)O,-16,-11
N#CCC=CC(=O)CC(=O)O,N#CC=CCC(=O)CC(=O)O,-4,-4